Bonds broken and formed (calculated, isolated molecules, 298.15 K, bond dissociation enthalpies in kJ/mol, machine-learned potential, ±3 kJ/mol)

N#Cc1cccc(C(=O)CCO)c1 + CCl -> C + N#Cc1cccc(C(=O)CC(O)Cl)c1; broken H-C in N#Cc1cccc(C(=O)CCO)c1 398.9, C-Cl in CCl 349.7; formed H-C in C 438.0, C-Cl in N#Cc1cccc(C(=O)CC(O)Cl)c1 346.3; ΔH 748.6 - 784.3 = -35.7 kJ/mol